# Computed enthalpies of homolysis (isolated molecules, 298.15 K, some bonds left out, from a machine-learned potential, ±2 kJ/mol)

## COB(O)c1nnno1

| bond | radicals formed | enthalpy of homolysis (kJ/mol) |
| --- | --- | --- |
| B-O | methoxy radical, C[O] + O[B]c1nnno1 | 578.4 |
| O-H | COB([O])c1nnno1 + hydrogen atom, [H] | 489.2 |
| C-O | methyl radical, [CH3] + [O]B(O)c1nnno1 | 384.3 |

## O=S1(=O)CCC=C1Br

| bond | radicals formed | enthalpy of homolysis (kJ/mol) |
| --- | --- | --- |
| C-H | O=S1(=O)CC[C]=C1Br + hydrogen atom, [H] | 473.4 |
| C-H | O=S1(=O)[CH]CC=C1Br + hydrogen atom, [H] | 415.8 |
| C-H | O=S1(=O)C[CH]C=C1Br + hydrogen atom, [H] | 353.8 |
| C-Br | O=S1(=O)[C]=CCC1 + bromine atom, [Br] | 347.7 |